Calculated reaction enthalpies from bond strengths (isolated molecules, 298.15 K, bond dissociation enthalpies in kJ/mol, machine-learned potential, ±2 kJ/mol):

COC(=O)CC(C)CC(F)(F)F + F -> COC(=O)CC(C)F + CC(F)(F)F: ΔH 27.3 kJ/mol
  broken: C-C in COC(=O)CC(C)CC(F)(F)F 381.3, F-H in F 570.3
  formed: C-F in COC(=O)CC(C)F 480.3, C-H in CC(F)(F)F 444.0

COC(=O)CC(C)CC1CC1 + S -> CS + COC(=O)CCCC1CC1: ΔH 24.9 kJ/mol
  broken: C-C in COC(=O)CC(C)CC1CC1 372.3, S-H in S 380.5
  formed: C-S in CS 311.1, C-H in COC(=O)CCCC1CC1 416.8

COC(=O)CC(C)CCc1ccccc1 + BrBr -> CC(Br)CCc1ccccc1 + COC(=O)CBr: ΔH -19.9 kJ/mol
  broken: C-C in COC(=O)CC(C)CCc1ccccc1 354.6, Br-Br in BrBr 192.5
  formed: C-Br in CC(Br)CCc1ccccc1 304.2, C-Br in COC(=O)CBr 262.8